Vibrations of C[C@@H](C1NCCCN1)[C@]12CCC[C@@H]1C[C@@H](NCc1cncnc1)N2, C18H30N6 (computed, gas phase, harmonic):

Vibrational wavenumbers, cm⁻¹: 20, 22, 33, 52, 67, 80, 98, 128, 142, 165, 185, 205, 239, 240, 248, 255, 281, 311, 318, 343, 352, 359, 405, 409, 431, 460, 472, 478, 493, 519, 570, 577, 596, 638, 641, 650, 685, 698, 738, 748, 764, 773, 778, 796, 835, 851, 865, 873, 886, 893, 918, 920, 925, 942, 958, 966, 983, 995, 999, 1006, 1008, 1013, 1023, 1042, 1049, 1054, 1065, 1068, 1094, 1104, 1117, 1125, 1135, 1141, 1165, 1172, 1184, 1189, 1196, 1203, 1210, 1212, 1219, 1223, 1248, 1252, 1255, 1262, 1263, 1284, 1287, 1309, 1316, 1329, 1331, 1347, 1361, 1367, 1371, 1375, 1378, 1387, 1392, 1396, 1397, 1410, 1418, 1443, 1446, 1470, 1475, 1479, 1490, 1494, 1495, 1497, 1502, 1504, 1505, 1508, 1515, 1517, 1524, 1534, 1609, 1635, 2957, 2989, 3004, 3017, 3025, 3028, 3031, 3032, 3052, 3055, 3059, 3067, 3068, 3075, 3075, 3091, 3094, 3095, 3099, 3107, 3120, 3124, 3135, 3155, 3183, 3190, 3495, 3498, 3504, 3514
Zero-point energy: 303.9 kcal/mol
Entropy at 298.15 K (vibrations below 60 cm^-1 counted as 60): 630.6 J/(mol K)
Rotational constants (GHz): 0.417, 0.115, 0.099